Computed reaction energies (isolated molecules, 298.15 K, machine-learned potential, ±3 kJ/mol):

{"reaction": "OCCc1ocnc1Cl + ClCl (chlorine) → OCCc1oc(Cl)nc1Cl + Cl (hydrogen chloride)", "delta_h_kj_per_mol": -107}
{"reaction": "OCCc1ocnc1Cl + ClCl (chlorine) → OCC(Cl)c1ocnc1Cl + Cl (hydrogen chloride)", "delta_h_kj_per_mol": -119}
{"reaction": "OCCc1ocnc1Cl + ClCl (chlorine) → OC(Cl)Cc1ocnc1Cl + Cl (hydrogen chloride)", "delta_h_kj_per_mol": -140}
{"reaction": "OCCc1ocnc1Cl + O[N+](=O)[O-] (nitric acid) → O=[N+]([O-])c1nc(Cl)c(CCO)o1 + O (water)", "delta_h_kj_per_mol": -79}
{"reaction": "CCc1cncc(C(C)C)c1 + O[N+](=O)[O-] (nitric acid) → CCc1cc(C(C)C)cnc1[N+](=O)[O-] + O (water)", "delta_h_kj_per_mol": -119}
{"reaction": "CCc1cncc(C(C)C)c1 + C (methane) → CC (ethane) + CCc1cncc(CC)c1", "delta_h_kj_per_mol": 16}
{"reaction": "CCc1cncc(C(C)C)c1 + O[N+](=O)[O-] (nitric acid) → CCc1cncc(C(C)C)c1[N+](=O)[O-] + O (water)", "delta_h_kj_per_mol": -109}
{"reaction": "CCc1cncc(C(C)C)c1 + ClCl (chlorine) → CCc1cncc(C(C)C)c1Cl + Cl (hydrogen chloride)", "delta_h_kj_per_mol": -124}
{"reaction": "CCC(O)CC → CC=CCC + O (water)", "delta_h_kj_per_mol": 42}
{"reaction": "CCC(O)CC + C (methane) → CCC (propane) + CCCO (1-propanol)", "delta_h_kj_per_mol": 28}
{"reaction": "CCC(O)CC → CCC(=O)CC + [H][H] (hydrogen)", "delta_h_kj_per_mol": 53}
{"reaction": "CCC(O)CC + ClCl (chlorine) → CCC(O)C(C)Cl + Cl (hydrogen chloride)", "delta_h_kj_per_mol": -136}
{"reaction": "FC(F)(F)CC#CCC(F)(F)F + C (methane) → CCC#CCC(F)(F)F + FC(F)F (fluoroform)", "delta_h_kj_per_mol": 27}
{"reaction": "FC(F)(F)CC#CCC(F)(F)F + C (methane) → CC#CCC(F)(F)F + CC(F)(F)F", "delta_h_kj_per_mol": -9}
{"reaction": "FC(F)(F)CC#CCC(F)(F)F + [H][H] (hydrogen) → FC(F)(F)CC=CCC(F)(F)F", "delta_h_kj_per_mol": -180}
{"reaction": "FC(F)(F)CC#CCC(F)(F)F + ClCl (chlorine) → FC(F)(F)CC#CC(Cl)C(F)(F)F + Cl (hydrogen chloride)", "delta_h_kj_per_mol": -89}